**Computed bond dissociation enthalpies (isolated molecules, 298.15 K, some bonds left out, machine-learned potential, ±0.02 eV)**

FC(F)c1ccnnn1

| bond | radicals formed | bond dissociation enthalpy (eV) |
| --- | --- | --- |
| C-F | [F] (fluorine atom) + F[CH]c1ccnnn1 | 4.618 |
| C-C | F[CH]F + [c]1ccnnn1 | 4.324 |
| C-H | FC(F)c1[c]cnnn1 + [H] (hydrogen atom) | 4.896 |
| C-H | FC(F)c1c[c]nnn1 + [H] (hydrogen atom) | 4.708 |

FC(F)c1ccoc1

| bond | radicals formed | bond dissociation enthalpy (eV) |
| --- | --- | --- |
| C-F | [F] (fluorine atom) + F[CH]c1ccoc1 | 4.746 |
| C-C | F[CH]F + [c]1ccoc1 | 4.882 |
| C-H | F[C](F)c1ccoc1 + [H] (hydrogen atom) | 4.148 |
| C-H | FC(F)c1[c]coc1 + [H] (hydrogen atom) | 5.237 |
| C-H | FC(F)c1c[c]oc1 + [H] (hydrogen atom) | 5.214 |
| C-H | FC(F)c1[c]occ1 + [H] (hydrogen atom) | 5.259 |

FC(F)c1ccsn1

| bond | radicals formed | bond dissociation enthalpy (eV) |
| --- | --- | --- |
| C-F | [F] (fluorine atom) + F[CH]c1ccsn1 | 4.717 |
| C-C | F[CH]F + [c]1ccsn1 | 4.521 |
| C-H | FC(F)c1[c]csn1 + [H] (hydrogen atom) | 5.112 |
| C-H | FC(F)c1c[c]sn1 + [H] (hydrogen atom) | 5.095 |

FC(F)c1cn[nH]c1

| bond | radicals formed | bond dissociation enthalpy (eV) |
| --- | --- | --- |
| C-F | [F] (fluorine atom) + F[CH]c1cn[nH]c1 | 4.787 |
| C-C | F[CH]F + [c]1cn[nH]c1 | 4.902 |
| C-H | F[C](F)c1cn[nH]c1 + [H] (hydrogen atom) | 4.157 |
| C-H | FC(F)c1[c]n[nH]c1 + [H] (hydrogen atom) | 5.115 |
| N-H | FC(F)C1=C[N]N=C1 + [H] (hydrogen atom) | 4.800 |
| C-H | FC(F)c1[c][nH]nc1 + [H] (hydrogen atom) | 5.207 |

FC(F)c1cnccn1

| bond | radicals formed | bond dissociation enthalpy (eV) |
| --- | --- | --- |
| C-F | [F] (fluorine atom) + F[CH]c1cnccn1 | 4.644 |
| C-C | F[CH]F + [c]1cnccn1 | 4.357 |
| C-H | F[C](F)c1cnccn1 + [H] (hydrogen atom) | 4.504 |
| C-H | FC(F)c1[c]nccn1 + [H] (hydrogen atom) | 4.704 |
| C-H | FC(F)c1cn[c]cn1 + [H] (hydrogen atom) | 4.695 |
| C-H | FC(F)c1cnc[c]n1 + [H] (hydrogen atom) | 4.707 |

FC(F)c1cncnn1

| bond | radicals formed | bond dissociation enthalpy (eV) |
| --- | --- | --- |
| C-F | [F] (fluorine atom) + F[CH]c1cncnn1 | 4.664 |
| C-C | F[CH]F + [c]1cncnn1 | 4.398 |
| C-H | FC(F)c1[c]ncnn1 + [H] (hydrogen atom) | 4.624 |
| C-H | FC(F)c1cn[c]nn1 + [H] (hydrogen atom) | 4.813 |